Computed conformers of C=C[C@@H](N)C[C@@H](C=C)[S@@](C)=O (isolated molecules, atoms numbered as in the SMILES, hydrogens last, ±0.4 kJ/mol)

conformer  shape                                                                                                                      relative energy (kJ/mol)
1          C1-C2-C3-N4 119°; C2-C3-N4-H16 59°; C2-C3-C5-C6 179°; C3-C5-C6-C7 173°; C5-C6-C7-C8 -119°                                  0.00
2          C1-C2-C3-N4 125°; C2-C3-N4-H16 -43°; C2-C3-C5-C6 -167°; C3-C5-C6-C7 178°; C5-C6-C7-C8 6°; hydrogen bond N4-H···O11 2.19 Å  0.89
3          C1-C2-C3-N4 126°; C2-C3-N4-H16 -50°; C2-C3-C5-C6 -172°; C3-C5-C6-C7 -175°; C5-C6-C7-C8 -118°                               3.46
4          C1-C2-C3-N4 122°; C2-C3-N4-H16 54°; C2-C3-C5-C6 174°; C3-C5-C6-C7 149°; C5-C6-C7-C8 -143°                                  6.40
5          C1-C2-C3-N4 121°; C2-C3-N4-H16 -176°; C2-C3-C5-C6 168°; C3-C5-C6-C7 70°; C5-C6-C7-C8 -127°                                 6.68